# Conformers, calculated (gas phase, atoms numbered as in the SMILES, hydrogens last, machine-learned potential, ±0.4 kJ/mol)

## C=C[C@H]([SiH3])N/C=C\c1ccc(C#N)cc1

{"conformer": "1", "shape": "C1-C2-C3-Si4 -106°; C2-C3-N5-C6 -64°; C3-N5-C6-C7 -158°; C6-C7-C8-C9 151°", "energy_above_the_lowest_kj_per_mol": 0.0}
{"conformer": "2", "shape": "C1-C2-C3-Si4 -107°; C2-C3-N5-C6 -64°; C3-N5-C6-C7 156°; C6-C7-C8-C9 -149°", "energy_above_the_lowest_kj_per_mol": 2.4}
{"conformer": "3", "shape": "C1-C2-C3-Si4 118°; C2-C3-N5-C6 -160°; C3-N5-C6-C7 -155°; C6-C7-C8-C9 147°", "energy_above_the_lowest_kj_per_mol": 3.1}
{"conformer": "4", "shape": "C1-C2-C3-Si4 -108°; C2-C3-N5-C6 -174°; C3-N5-C6-C7 157°; C6-C7-C8-C9 -153°", "energy_above_the_lowest_kj_per_mol": 4.2}
{"conformer": "5", "shape": "C1-C2-C3-Si4 -110°; C2-C3-N5-C6 -67°; C3-N5-C6-C7 156°; C6-C7-C8-C9 -38°", "energy_above_the_lowest_kj_per_mol": 7.8}

## C=C[C@H]([SiH3])N/C=C/c1ccco1

{"conformer": "1", "shape": "C1-C2-C3-Si4 112°; C2-C3-N5-C6 -71°; C3-N5-C6-C7 -9°; C6-C7-C8-C9 -179°", "energy_above_the_lowest_kj_per_mol": 0.0}
{"conformer": "2", "shape": "C1-C2-C3-Si4 -96°; C2-C3-N5-C6 -64°; C3-N5-C6-C7 -12°; C6-C7-C8-C9 -179°", "energy_above_the_lowest_kj_per_mol": 3.2}
{"conformer": "3", "shape": "C1-C2-C3-Si4 122°; C2-C3-N5-C6 -161°; C3-N5-C6-C7 14°; C6-C7-C8-C9 -180°", "energy_above_the_lowest_kj_per_mol": 5.4}
{"conformer": "4", "shape": "C1-C2-C3-Si4 113°; C2-C3-N5-C6 -72°; C3-N5-C6-C7 -7°; C6-C7-C8-C9 22°", "energy_above_the_lowest_kj_per_mol": 5.5}
{"conformer": "5", "shape": "C1-C2-C3-Si4 -110°; C2-C3-N5-C6 -63°; C3-N5-C6-C7 152°; C6-C7-C8-C9 179°", "energy_above_the_lowest_kj_per_mol": 8.2}

## C=C/C=C/N[C@H](C=C)C(=O)O

{"conformer": "1", "shape": "C1-C2-C3-C4 180°; C3-C4-N5-C6 18°; C4-N5-C6-C7 -87°; N5-C6-C7-C8 -3°; N5-C6-C9-O10 1°", "energy_above_the_lowest_kj_per_mol": 0.0}
{"conformer": "2", "shape": "C1-C2-C3-C4 180°; C3-C4-N5-C6 -158°; C4-N5-C6-C7 -82°; N5-C6-C7-C8 -7°; N5-C6-C9-O10 -3°", "energy_above_the_lowest_kj_per_mol": 8.7}

## C=C/C=C/N[C@H](C=C)[C@H]1CO1

{"conformer": "1", "shape": "C1-C2-C3-C4 -180°; C3-C4-N5-C6 -7°; C4-N5-C6-C7 -74°; N5-C6-C7-C8 -2°; N5-C6-C9-C10 -34°", "energy_above_the_lowest_kj_per_mol": 0.0}
{"conformer": "2", "shape": "C1-C2-C3-C4 -180°; C3-C4-N5-C6 14°; C4-N5-C6-C7 -76°; N5-C6-C7-C8 140°; N5-C6-C9-C10 -136°", "energy_above_the_lowest_kj_per_mol": 1.9}
{"conformer": "3", "shape": "C1-C2-C3-C4 -180°; C3-C4-N5-C6 151°; C4-N5-C6-C7 -65°; N5-C6-C7-C8 117°; N5-C6-C9-C10 -28°", "energy_above_the_lowest_kj_per_mol": 2.3}
{"conformer": "4", "shape": "C1-C2-C3-C4 -180°; C3-C4-N5-C6 -7°; C4-N5-C6-C7 -75°; N5-C6-C7-C8 1°; N5-C6-C9-C10 95°", "energy_above_the_lowest_kj_per_mol": 4.3}
{"conformer": "5", "shape": "C1-C2-C3-C4 180°; C3-C4-N5-C6 -150°; C4-N5-C6-C7 -70°; N5-C6-C7-C8 -16°; N5-C6-C9-C10 -141°", "energy_above_the_lowest_kj_per_mol": 4.9}

## C=C/C=C/N[C@H](C=C)[C@@H]1CO1

{"conformer": "1", "shape": "C1-C2-C3-C4 -179°; C3-C4-N5-C6 18°; C4-N5-C6-C7 -80°; N5-C6-C7-C8 -7°; N5-C6-C9-C10 40°; hydrogen bond N5-H···O11 2.15 Å", "energy_above_the_lowest_kj_per_mol": 0.0}
{"conformer": "2", "shape": "C1-C2-C3-C4 179°; C3-C4-N5-C6 -148°; C4-N5-C6-C7 -63°; N5-C6-C7-C8 128°; N5-C6-C9-C10 35°", "energy_above_the_lowest_kj_per_mol": 0.9}
{"conformer": "3", "shape": "C1-C2-C3-C4 -180°; C3-C4-N5-C6 -8°; C4-N5-C6-C7 -71°; N5-C6-C7-C8 -10°; N5-C6-C9-C10 128°", "energy_above_the_lowest_kj_per_mol": 4.9}
{"conformer": "4", "shape": "C1-C2-C3-C4 179°; C3-C4-N5-C6 -150°; C4-N5-C6-C7 -72°; N5-C6-C7-C8 -12°; N5-C6-C9-C10 35°; hydrogen bond N5-H···O11 2.22 Å", "energy_above_the_lowest_kj_per_mol": 5.0}
{"conformer": "5", "shape": "C1-C2-C3-C4 179°; C3-C4-N5-C6 153°; C4-N5-C6-C7 49°; N5-C6-C7-C8 -123°; N5-C6-C9-C10 28°", "energy_above_the_lowest_kj_per_mol": 7.7}

## C=C/C=C\N[C@H](C=C)[C@H]1CO1

{"conformer": "1", "shape": "C1-C2-C3-C4 180°; C3-C4-N5-C6 156°; C4-N5-C6-C7 -73°; N5-C6-C7-C8 -1°; N5-C6-C9-C10 -30°", "energy_above_the_lowest_kj_per_mol": 0.0}
{"conformer": "2", "shape": "C1-C2-C3-C4 -177°; C3-C4-N5-C6 -151°; C4-N5-C6-C7 -150°; N5-C6-C7-C8 -115°; N5-C6-C9-C10 -23°", "energy_above_the_lowest_kj_per_mol": 0.7}
{"conformer": "3", "shape": "C1-C2-C3-C4 -179°; C3-C4-N5-C6 -150°; C4-N5-C6-C7 -63°; N5-C6-C7-C8 127°; N5-C6-C9-C10 -137°", "energy_above_the_lowest_kj_per_mol": 1.4}
{"conformer": "4", "shape": "C1-C2-C3-C4 179°; C3-C4-N5-C6 150°; C4-N5-C6-C7 -74°; N5-C6-C7-C8 -113°; N5-C6-C9-C10 -26°", "energy_above_the_lowest_kj_per_mol": 3.0}
{"conformer": "5", "shape": "C1-C2-C3-C4 -180°; C3-C4-N5-C6 -154°; C4-N5-C6-C7 -71°; N5-C6-C7-C8 -15°; N5-C6-C9-C10 -140°", "energy_above_the_lowest_kj_per_mol": 3.6}